Computed conformers (isolated molecules, atoms numbered as in the SMILES, hydrogens last, ±0.1 kcal/mol):

CC(=O)Oc1ccc2nc(C(=O)O)[nH]c2c1

| conformer | shape | energy above the lowest (kcal/mol) |
| --- | --- | --- |
| 1 | C1-C2-O4-C5 -179°; C2-O4-C5-C6 129°; N9-C10-C11-O12 180°; C10-C11-O13-H22 0°; hydrogen bond O13-H···N9 2.15 Å | 0.00 |
| 2 | C1-C2-O4-C5 179°; C2-O4-C5-C6 -127°; N9-C10-C11-O12 -180°; C10-C11-O13-H22 0°; hydrogen bond O13-H···N9 2.15 Å | 0.39 |
| 3 | C1-C2-O4-C5 -180°; C2-O4-C5-C6 130°; N9-C10-C11-O12 179°; C10-C11-O13-H22 -180° | 2.54 |
| 4 | C1-C2-O4-C5 -179°; C2-O4-C5-C6 130°; N9-C10-C11-O12 0°; C10-C11-O13-H22 180° | 4.55 |

FC(F)(F)[C@@H]1CC[C@@H](c2ccco2)CC1

| conformer | shape | energy above the lowest (kcal/mol) |
| --- | --- | --- |
| 1 | F1-C2-C5-C6 -59°; C7-C8-C9-C10 -119°; C2 on C5 equatorial; C9 on C8 equatorial | 0.00 |
| 2 | F1-C2-C5-C6 -58°; C7-C8-C9-C10 61°; C2 on C5 equatorial; C9 on C8 equatorial | 1.13 |
| 3 | F1-C2-C5-C6 -173°; C7-C8-C9-C10 -115° | 5.69 |
| 4 | F1-C2-C5-C6 -180°; C7-C8-C9-C10 0° | 6.10 |
| 5 | F1-C2-C5-C6 -175°; C7-C8-C9-C10 -14° | 6.59 |

COC(=O)CCP(C)(C)=O

| conformer | shape | energy above the lowest (kcal/mol) |
| --- | --- | --- |
| 1 | C1-O2-C3-O4 0°; O2-C3-C5-C6 175°; C3-C5-C6-P7 -82°; C5-C6-P7-C8 -162° | 0.00 |
| 2 | C1-O2-C3-O4 1°; O2-C3-C5-C6 -175°; C3-C5-C6-P7 -172°; C5-C6-P7-C8 -75° | 0.43 |
| 3 | C1-O2-C3-O4 5°; O2-C3-C5-C6 144°; C3-C5-C6-P7 -73°; C5-C6-P7-C8 -88° | 1.08 |
| 4 | C1-O2-C3-O4 0°; O2-C3-C5-C6 -71°; C3-C5-C6-P7 178°; C5-C6-P7-C8 -176° | 1.53 |

OCC[C@H]1CC[C@H](B(O)O)[C@@H]1B(O)O

| conformer | shape | energy above the lowest (kcal/mol) |
| --- | --- | --- |
| 1 | H15-O1-C2-C3 42°; O1-C2-C3-C4 60°; C2-C3-C4-C5 73°; C6-C7-B8-O9 65°; C7-B8-O9-H26 1° | 0.00 |
| 2 | H15-O1-C2-C3 -62°; O1-C2-C3-C4 68°; C2-C3-C4-C5 69°; C6-C7-B8-O9 -118°; C7-B8-O9-H26 -4°; hydrogen bond O9-H···O14 1.92 Å | 1.42 |
| 3 | H15-O1-C2-C3 -176°; O1-C2-C3-C4 64°; C2-C3-C4-C5 65°; C6-C7-B8-O9 -48°; C7-B8-O9-H26 -179° | 1.47 |
| 4 | H15-O1-C2-C3 -61°; O1-C2-C3-C4 -176°; C2-C3-C4-C5 68°; C6-C7-B8-O9 84°; C7-B8-O9-H26 -177°; hydrogen bond O13-H···O10 1.94 Å | 1.49 |
| 5 | H15-O1-C2-C3 -64°; O1-C2-C3-C4 -60°; C2-C3-C4-C5 77°; C6-C7-B8-O9 -7°; C7-B8-O9-H26 0°; hydrogen bond O10-H···O14 2.11 Å | 2.12 |

OCC[C@H]1CC[C@@H](B(O)O)[C@H]1B(O)O

| conformer | shape | energy above the lowest (kcal/mol) |
| --- | --- | --- |
| 1 | H15-O1-C2-C3 -66°; O1-C2-C3-C4 63°; C2-C3-C4-C5 62°; C6-C7-B8-O9 -29°; C7-B8-O9-H26 4° | 0.00 |
| 2 | H15-O1-C2-C3 -177°; O1-C2-C3-C4 -175°; C2-C3-C4-C5 69°; C6-C7-B8-O9 0°; C7-B8-O9-H26 -179°; hydrogen bond O14-H···O10 1.84 Å | 2.14 |
| 3 | H15-O1-C2-C3 -56°; O1-C2-C3-C4 173°; C2-C3-C4-C5 157°; C6-C7-B8-O9 -142°; C7-B8-O9-H26 -3° | 3.20 |
| 4 | H15-O1-C2-C3 -178°; O1-C2-C3-C4 -174°; C2-C3-C4-C5 82°; C6-C7-B8-O9 -34°; C7-B8-O9-H26 -178° | 8.13 |

OCC[C@H]1CC[C@@H](B(O)O)[C@@H]1B(O)O

| conformer | shape | energy above the lowest (kcal/mol) |
| --- | --- | --- |
| 1 | H15-O1-C2-C3 -172°; O1-C2-C3-C4 71°; C2-C3-C4-C5 177°; C6-C7-B8-O9 121°; C7-B8-O9-H26 -178°; hydrogen bond O14-H···O9 1.98 Å | 0.00 |
| 2 | H15-O1-C2-C3 -58°; O1-C2-C3-C4 -178°; C2-C3-C4-C5 66°; C6-C7-B8-O9 134°; C7-B8-O9-H26 -179°; hydrogen bond O13-H···O9 1.87 Å | 0.36 |
| 3 | H15-O1-C2-C3 -55°; O1-C2-C3-C4 -48°; C2-C3-C4-C5 -170°; C6-C7-B8-O9 139°; C7-B8-O9-H26 0°; hydrogen bond O9-H···O13 2.06 Å | 5.87 |
| 4 | H15-O1-C2-C3 -174°; O1-C2-C3-C4 -52°; C2-C3-C4-C5 -171°; C6-C7-B8-O9 -38°; C7-B8-O9-H26 2°; hydrogen bond O10-H···O14 2.05 Å | 6.26 |
| 5 | H15-O1-C2-C3 179°; O1-C2-C3-C4 61°; C2-C3-C4-C5 61°; C6-C7-B8-O9 156°; C7-B8-O9-H26 179° | 6.26 |